## Vibrations, computed (isolated molecules, harmonic)

### CCCNS(=O)(=O)CS(C)(=O)=O, C5H13NO4S2

Vibrational wavenumbers, cm⁻¹: 22, 46, 56, 108, 138, 157, 191, 200, 206, 247, 261, 287, 306, 345, 356, 414, 455, 472, 516, 521, 569, 667, 709, 770, 783, 791, 868, 870, 907, 942, 986, 992, 1030, 1108, 1114, 1135, 1172, 1174, 1203, 1240, 1279, 1316, 1356, 1375, 1388, 1400, 1403, 1414, 1427, 1456, 1470, 1477, 1499, 1502, 1514, 1517, 3024, 3039, 3045, 3064, 3078, 3080, 3113, 3121, 3133, 3149, 3169, 3190, 3530
Zero-point energy: 125.6 kcal/mol
Entropy at 298.15 K (vibrations below 60 cm^-1 counted as 60): 492.5 J/(mol K)
Rotational constants (GHz): 1.274, 0.457, 0.396

### CCCNS(=O)(=O)C[N+](=O)[O-], C4H10N2O4S

Vibrational wavenumbers, cm⁻¹: 34, 47, 55, 98, 106, 156, 185, 237, 243, 300, 328, 346, 430, 492, 515, 531, 612, 648, 741, 766, 809, 883, 910, 930, 944, 958, 1065, 1110, 1150, 1177, 1179, 1215, 1275, 1288, 1328, 1349, 1398, 1409, 1420, 1424, 1442, 1477, 1501, 1510, 1511, 1523, 1618, 3008, 3040, 3042, 3088, 3111, 3112, 3121, 3129, 3199, 3559
Zero-point energy: 103.0 kcal/mol
Entropy at 298.15 K (vibrations below 60 cm^-1 counted as 60): 462.4 J/(mol K)
Rotational constants (GHz): 1.474, 0.605, 0.490

### CCCNS(C)(=O)=O, C4H11NO2S

Vibrational wavenumbers, cm⁻¹: 44, 80, 98, 210, 234, 236, 263, 297, 334, 378, 441, 500, 544, 584, 738, 764, 854, 906, 925, 984, 992, 1058, 1115, 1140, 1174, 1185, 1275, 1331, 1344, 1364, 1386, 1411, 1419, 1453, 1464, 1471, 1494, 1502, 1510, 1517, 3034, 3038, 3050, 3067, 3091, 3103, 3119, 3124, 3168, 3183, 3582
Zero-point energy: 100.9 kcal/mol
Entropy at 298.15 K (vibrations below 60 cm^-1 counted as 60): 405.0 J/(mol K)
Rotational constants (GHz): 3.771, 0.926, 0.916